# Reaction energies (computed, isolated molecules, 298.15 K, ±3 kJ/mol)

| reaction | ΔH (kJ/mol) |
| --- | --- |
| C=CC(O)OC(C)=N + [H][H] -> C=CC(O)OC(C)N | -51 |
| C=CC(OC(C)=N)C(=O)O + CN -> C=CC(OC(C)=N)C(=O)NC + O | -34 |